Heats of reaction (calculated, isolated molecules, 298.15 K, machine-learned potential, ±0.03 eV):

reaction	ΔH (eV)	Gibbs energy of reaction (eV)
CC#CC1C=COC=C1 + hydrogen bromide, Br ⇌ CC#CC1C=COC(Br)C1	-0.719	-0.232
CC#CC1C=COC=C1 + hydrogen chloride, Cl ⇌ CC#CC1C=COC(Cl)C1	-0.652	-0.168